Calculated deprotonation enthalpies (gas phase, 298.15 K, ±0.5 kcal/mol)

C=CC=C(O)CC=O

| ion formed | atom | deprotonation enthalpy (kcal/mol) |
| --- | --- | --- |
| C=CC=C(O)[CH-]C=O | C | 331.6 |
| C=CC=C([O-])CC=O | O | 338.4 |

N#CC(O)C(=O)OCS

| ion formed | atom | deprotonation enthalpy (kcal/mol) |
| --- | --- | --- |
| N#CC(O)C(=O)OC[S-] | S | 332.8 |
| N#C[C-](O)C(=O)OCS | C | 334.5 |
| N#CC([O-])C(=O)OCS | O | 347.6 |